## Conformers, computed (gas phase, atoms numbered as in the SMILES, hydrogens last, machine-learned potential, ±0.4 kJ/mol)

### C[S@](=O)C[C@H](C#N)c1ccc(Cl)cc1

conformer	shape	energy above the lowest (kJ/mol)
1	C1-S2-C4-C5 164°; S2-C4-C5-C6 -174°; C4-C5-C8-C9 -95°	0.00
2	C1-S2-C4-C5 67°; S2-C4-C5-C6 -96°; C4-C5-C8-C9 101°	2.59
3	C1-S2-C4-C5 -97°; S2-C4-C5-C6 -173°; C4-C5-C8-C9 76°	12.29

### C[S@](=O)C[C@@H](C#N)c1ccc(Cl)cc1

conformer	shape	energy above the lowest (kJ/mol)
1	C1-S2-C4-C5 89°; S2-C4-C5-C6 163°; C4-C5-C8-C9 -71°	0.00
2	C1-S2-C4-C5 173°; S2-C4-C5-C6 71°; C4-C5-C8-C9 -94°	0.22
3	C1-S2-C4-C5 171°; S2-C4-C5-C6 71°; C4-C5-C8-C9 -100°	0.29
4	C1-S2-C4-C5 -93°; S2-C4-C5-C6 69°; C4-C5-C8-C9 -94°	7.84

### N#Cc1ccc(C[C@H](O)[C@@H](O)Cl)cc1

conformer	shape	energy above the lowest (kJ/mol)
1	C5-C6-C7-C8 -98°; C6-C7-C8-O9 -179°; C7-C8-O9-H20 173°; C7-C8-C10-O11 63°; C8-C10-O11-H22 42°; hydrogen bond O11-H···O9 2.27 Å	0.00
2	C5-C6-C7-C8 -97°; C6-C7-C8-O9 -68°; C7-C8-O9-H20 171°; C7-C8-C10-O11 64°; C8-C10-O11-H22 43°; hydrogen bond O11-H···O9 2.25 Å	2.33
3	C5-C6-C7-C8 103°; C6-C7-C8-O9 67°; C7-C8-O9-H20 -174°; C7-C8-C10-O11 177°; C8-C10-O11-H22 -171°	4.54
4	C5-C6-C7-C8 -74°; C6-C7-C8-O9 57°; C7-C8-O9-H20 170°; C7-C8-C10-O11 69°; C8-C10-O11-H22 37°; hydrogen bond O11-H···O9 2.25 Å	8.35

### C#Cc1cccnc1C=O

conformer	shape	energy above the lowest (kJ/mol)
1	N7-C8-C9-O10 180°	0.00
2	N7-C8-C9-O10 -1°	8.87

### C=C[C@H]1C=CCC[C@H]1F

conformer	shape	energy above the lowest (kJ/mol)
1	C1-C2-C3-C4 -9°	0.00
2	C1-C2-C3-C4 114°	1.45
3	C1-C2-C3-C4 114°	3.71
4	C1-C2-C3-C4 -130°	9.11
5	C1-C2-C3-C4 -131°	11.98

### C=C[C@H]1C=CCC[C@@H]1F

conformer	shape	energy above the lowest (kJ/mol)
1	C1-C2-C3-C4 -13°	0.00
2	C1-C2-C3-C4 -12°	1.45
3	C1-C2-C3-C4 120°	1.49
4	C1-C2-C3-C4 119°	2.53
5	C1-C2-C3-C4 -127°	5.35